## Enthalpies of homolysis, calculated (isolated molecules, 298.15 K, from a machine-learned potential, ±0.5 kcal/mol)

### C#CCOC(=S)CCC

bond	radicals formed	enthalpy of homolysis (kcal/mol)
C-H	[C]#CCOC(=S)CCC + hydrogen atom, [H]	133.8
C-C	[C]#C + [CH2]OC(=S)CCC	121.1
C-H	C#CCOC(=S)CC[CH2] + hydrogen atom, [H]	101.5
C-H	C#CCOC(=S)C[CH]C + hydrogen atom, [H]	98.7
C-O	C#CC[O] + CCC[C]=S	95.6
C-C	C#CCOC(=S)C[CH2] + methyl radical, [CH3]	90.4
C-C	C#CCO[C]=S + [CH2]CC	90.1
C-H	C#C[CH]OC(=S)CCC + hydrogen atom, [H]	87.8
C-H	C#CCOC(=S)[CH]CC + hydrogen atom, [H]	87.6
C-C	C#CCOC([CH2])=S + ethyl radical, [CH2]C	78.6
C-O	C#C[CH2] + CCCC([O])=S	49.5

### C#CCOC(=S)CCF

bond	radicals formed	enthalpy of homolysis (kcal/mol)
C-H	[C]#CCOC(=S)CCF + hydrogen atom, [H]	133.5
C-C	[C]#C + [CH2]OC(=S)CCF	120.6
C-F	C#CCOC(=S)C[CH2] + fluorine atom, [F]	112.2
C-H	C#CCOC(=S)C[CH]F + hydrogen atom, [H]	99.7
C-O	C#CC[O] + FCC[C]=S	95.2
C-C	C#CCO[C]=S + [CH2]CF	89.4
C-H	C#CCOC(=S)[CH]CF + hydrogen atom, [H]	88.5
C-H	C#C[CH]OC(=S)CCF + hydrogen atom, [H]	87.7
C-C	C#CCOC([CH2])=S + [CH2]F	80.2
C-O	C#C[CH2] + [O]C(=S)CCF	49.7

### C=CCC(=S)OC

bond	radicals formed	enthalpy of homolysis (kcal/mol)
C-H	[CH]=CCC(=S)OC + hydrogen atom, [H]	111.5
C-H	C=[C]CC(=S)OC + hydrogen atom, [H]	108.7
C-H	[CH2]OC(=S)CC=C + hydrogen atom, [H]	99.5
C-O	C=CC[C]=S + methoxy radical, C[O]	95.3
C-C	vinyl radical, [CH]=C + [CH2]C(=S)OC	89.4
C-H	C=C[CH]C(=S)OC + hydrogen atom, [H]	77.8
C-C	allyl radical, [CH2]C=C + CO[C]=S	74.7
C-O	C=CCC([O])=S + methyl radical, [CH3]	63.0

### C=CCCOC(C)=S

bond	radicals formed	enthalpy of homolysis (kcal/mol)
C-H	[CH]=CCCOC(C)=S + hydrogen atom, [H]	111.7
C-H	C=[C]CCOC(C)=S + hydrogen atom, [H]	108.3
C-C	vinyl radical, [CH]=C + [CH2]COC(C)=S	101.0
C-H	C=CC[CH]OC(C)=S + hydrogen atom, [H]	98.2
C-O	C=CCC[O] + C[C]=S	95.5
C-H	[CH2]C(=S)OCCC=C + hydrogen atom, [H]	91.6
C-C	C=CCCO[C]=S + methyl radical, [CH3]	90.1
C-H	C=C[CH]COC(C)=S + hydrogen atom, [H]	85.9
C-C	allyl radical, [CH2]C=C + [CH2]OC(C)=S	75.0
C-O	[CH2]CC=C + CC([O])=S	64.9

### C=CCOC(=S)CC#N

bond	radicals formed	enthalpy of homolysis (kcal/mol)
C-H	[CH]=CCOC(=S)CC#N + hydrogen atom, [H]	111.7
C-H	C=[C]COC(=S)CC#N + hydrogen atom, [H]	109.9
C-C	[CH2]C(=S)OCC=C + [C]#N	106.6
C-C	vinyl radical, [CH]=C + [CH2]OC(=S)CC#N	100.2
C-O	C=CC[O] + N#CC[C]=S	97.2
C-H	C=CCOC(=S)[CH]C#N + hydrogen atom, [H]	85.0
C-H	C=C[CH]OC(=S)CC#N + hydrogen atom, [H]	84.3
C-C	C=CCO[C]=S + [CH2]C#N	79.2
C-O	allyl radical, [CH2]C=C + N#CCC([O])=S	49.9

### C=CCOC(=S)CCl

bond	radicals formed	enthalpy of homolysis (kcal/mol)
C-H	[CH]=CCOC(=S)CCl + hydrogen atom, [H]	111.7
C-H	C=[C]COC(=S)CCl + hydrogen atom, [H]	109.9
C-C	vinyl radical, [CH]=C + [CH2]OC(=S)CCl	99.7
C-O	C=CC[O] + S=[C]CCl	95.7
C-H	C=CCOC(=S)[CH]Cl + hydrogen atom, [H]	85.2
C-C	C=CCO[C]=S + [CH2]Cl	84.6
C-H	C=C[CH]OC(=S)CCl + hydrogen atom, [H]	84.1
C-Cl	[CH2]C(=S)OCC=C + chlorine atom, [Cl]	70.5
C-O	allyl radical, [CH2]C=C + [O]C(=S)CCl	48.3

### C=CCOC(C)=S

bond	radicals formed	enthalpy of homolysis (kcal/mol)
C-H	[CH]=CCOC(C)=S + hydrogen atom, [H]	111.6
C-H	C=[C]COC(C)=S + hydrogen atom, [H]	109.7
C-C	vinyl radical, [CH]=C + [CH2]OC(C)=S	99.5
C-O	C=CC[O] + C[C]=S	95.5
C-H	[CH2]C(=S)OCC=C + hydrogen atom, [H]	91.6
C-C	C=CCO[C]=S + methyl radical, [CH3]	90.1
C-H	C=C[CH]OC(C)=S + hydrogen atom, [H]	83.9
C-O	allyl radical, [CH2]C=C + CC([O])=S	49.1

### CC#CCOC(C)=S

bond	radicals formed	enthalpy of homolysis (kcal/mol)
C-C	methyl radical, [CH3] + [C]#CCOC(C)=S	126.8
C-C	[C]#CC + [CH2]OC(C)=S	121.2
C-O	CC#CC[O] + C[C]=S	95.5
C-H	[CH2]C(=S)OCC#CC + hydrogen atom, [H]	91.6
C-H	[CH2]C#CCOC(C)=S + hydrogen atom, [H]	91.4
C-C	CC#CCO[C]=S + methyl radical, [CH3]	90.3
C-H	CC#C[CH]OC(C)=S + hydrogen atom, [H]	87.6
C-O	[CH2]C#CC + CC([O])=S	50.2